Geometry and vibrations, calculated (gas phase, Å, at the energy minimum):

CCCC(=O)O/N=C\CCO, C7H13NO3

24
CCCC(=O)O/N=C\CCO C7H13NO3
H -0.0958 -0.7603 3.3296
C 0.0017 0.1506 2.7429
O -1.0193 0.1020 1.7753
H -0.6468 -2.5484 -1.3886
C -1.4164 -1.7765 -1.3413
H -1.3750 -1.3168 -0.3537
O 1.4283 0.8419 -0.5716
H -0.9749 0.8774 1.2021
H 0.9567 -0.7597 -2.2724
N 1.6317 1.9420 0.3379
C 1.4029 0.1950 2.1249
H -1.2692 -1.2241 -3.4195
H -0.1325 0.9994 3.4218
C 1.6664 1.5451 1.5476
O -0.7112 1.5328 -0.7090
H 1.4894 -0.5806 1.3688
H 0.3202 0.5913 -3.1957
C -1.2114 -0.7449 -2.4419
H 1.8676 2.3625 2.2340
H -1.9996 0.0064 -2.4033
H -2.3842 -2.2652 -1.4399
C 0.1976 0.8655 -1.1311
H 2.1377 0.0095 2.9101
C 0.1363 -0.0448 -2.3269

Harmonic vibrations (cm^-1): 22, 58, 79, 87, 131, 155, 185, 217, 268, 297, 327, 358, 423, 436, 534, 538, 594, 683, 694, 810, 832, 859, 882, 901, 924, 945, 979, 1014, 1072, 1099, 1108, 1121, 1138, 1195, 1227, 1245, 1262, 1303, 1331, 1359, 1379, 1397, 1404, 1427, 1433, 1472, 1480, 1495, 1512, 1519, 1520, 1704, 1792, 3006, 3033, 3048, 3057, 3059, 3092, 3105, 3108, 3116, 3122, 3137, 3151, 3733
Zero-point energy: 532 kJ/mol
Entropy at 298.15 K (vibrations below 60 cm^-1 counted as 60): 457.1 J/(mol K)
Rotational constants (GHz): 1.584, 0.786, 0.621

CCCC(=O)O/N=C/CF, C6H10FNO2

20
CCCC(=O)O/N=C/CF C6H10FNO2
N -1.7467 -0.5245 -0.7923
C 3.1271 1.0149 0.1209
C 0.9649 0.5747 1.3563
H 1.7894 2.5005 0.9196
H 1.2877 -0.4519 1.5350
H 3.5136 0.0281 0.3789
H 2.6640 1.5941 2.1416
H 2.6397 0.9478 -0.8503
H -3.3064 -2.6727 -2.2946
H 3.9751 1.6902 0.0234
H 0.3589 0.8619 2.2183
O -0.7907 -0.5050 0.2414
C -3.5268 -1.7875 -1.6984
C -2.4695 -1.5641 -0.6731
C 2.1534 1.5077 1.1821
H -2.3355 -2.2808 0.1319
F -4.7355 -2.0077 -1.0579
O 0.0102 1.4033 -0.7047
C 0.0448 0.5876 0.1640
H -3.6178 -0.9168 -2.3422

Harmonic vibrations (cm^-1): 22, 42, 66, 99, 122, 134, 194, 251, 284, 295, 357, 401, 512, 556, 577, 676, 805, 882, 896, 918, 934, 959, 1032, 1072, 1073, 1103, 1114, 1153, 1181, 1257, 1270, 1307, 1334, 1381, 1403, 1420, 1422, 1467, 1493, 1509, 1510, 1518, 1696, 1849, 3039, 3048, 3057, 3068, 3091, 3100, 3117, 3129, 3136, 3146
Zero-point energy: 422 kJ/mol
Entropy at 298.15 K (vibrations below 60 cm^-1 counted as 60): 444.7 J/(mol K)
Rotational constants (GHz): 5.091, 0.422, 0.413

CCCC(=O)O/N=C\CF, C6H10FNO2

20
CCCC(=O)O/N=C\CF C6H10FNO2
C -2.5688 -0.9893 1.0362
C 0.3540 -0.6967 -0.7308
F -4.3199 -2.5346 1.0324
H 3.5948 2.6428 -0.5213
H -2.4278 -3.0778 0.5937
H 1.9224 3.1321 -0.2670
H 0.0677 1.3468 -0.2608
C 0.8384 0.5874 -0.1202
C -3.1102 -2.2444 0.4334
C 2.1664 1.0258 -0.7136
O 0.9172 -1.3261 -1.5761
H 2.7748 2.2312 0.9819
C 2.6426 2.3317 -0.0957
H 2.9062 0.2407 -0.5594
H 2.0601 1.1336 -1.7928
H -3.2665 -2.1227 -0.6375
O -0.8499 -1.2064 -0.2889
H -3.1426 -0.4917 1.8066
H 0.9090 0.4503 0.9599
N -1.4680 -0.4326 0.7200

Harmonic vibrations (cm^-1): 29, 82, 85, 89, 118, 139, 158, 250, 260, 354, 366, 468, 518, 550, 565, 747, 753, 836, 857, 887, 935, 983, 1048, 1068, 1082, 1090, 1130, 1139, 1180, 1260, 1262, 1300, 1333, 1337, 1403, 1415, 1423, 1457, 1493, 1500, 1510, 1517, 1706, 1839, 3036, 3056, 3064, 3072, 3086, 3100, 3118, 3121, 3124, 3198
Zero-point energy: 422 kJ/mol
Entropy at 298.15 K (vibrations below 60 cm^-1 counted as 60): 441.7 J/(mol K)
Rotational constants (GHz): 3.764, 0.476, 0.427

CCCC(=O)O/N=C\OC(F)(F)F, C6H8F3NO3

21
CCCC(=O)O/N=C\OC(F)(F)F C6H8F3NO3
H 0.7794 1.2365 -3.6135
O 0.1757 -1.9525 2.2676
H 1.8275 0.4333 -1.5842
F -1.0854 -2.8733 3.8535
C 0.0364 -0.6684 2.7166
H 0.3138 -0.4301 -1.7441
C 0.7425 0.5604 -1.5902
F 1.0351 -2.7729 4.1487
N 0.1027 0.3470 1.9639
H -1.6822 1.8990 -1.9161
H -1.4838 2.2951 -3.6182
C 0.3121 1.5363 -2.6752
C 0.0870 -2.9121 3.2266
H -1.5939 0.6092 -3.1195
O 0.1437 2.1650 0.1170
O 0.3461 -0.0406 0.6412
H 0.6916 2.5271 -2.4273
C -1.1999 1.5875 -2.8416
C 0.3679 1.0435 -0.2145
H -0.1402 -0.5123 3.7696
F 0.2238 -4.0776 2.6397

Harmonic vibrations (cm^-1): 16, 26, 36, 72, 92, 109, 154, 176, 194, 242, 299, 350, 432, 436, 462, 545, 564, 588, 632, 640, 677, 750, 818, 868, 886, 901, 908, 963, 1000, 1073, 1097, 1109, 1145, 1183, 1230, 1256, 1265, 1306, 1331, 1375, 1381, 1404, 1422, 1468, 1493, 1509, 1516, 1729, 1857, 3039, 3048, 3058, 3093, 3102, 3119, 3126, 3237
Zero-point energy: 394 kJ/mol
Entropy at 298.15 K (vibrations below 60 cm^-1 counted as 60): 488.2 J/(mol K)
Rotational constants (GHz): 2.009, 0.278, 0.265

CCCC(=O)O/N=C/[Si](C)(C)C, C8H17NO2Si

29
CCCC(=O)O/N=C/[Si](C)(C)C C8H17NO2Si
C 0.7090 -2.4398 -3.4071
H 2.2379 -3.7450 -0.8410
N -0.0869 -0.0971 -0.3410
H -1.1429 2.3791 3.4040
H -1.8569 -2.6345 -0.3164
H 0.0403 4.9790 2.3038
H 1.7811 -2.2895 -3.5395
H -1.4383 4.2208 1.7388
C 0.3524 3.1922 1.1824
C -1.5947 -2.6300 -1.3740
H 0.5707 3.7650 0.2784
C -0.4580 4.0184 2.1692
H 0.4440 -3.3806 -3.8921
H 0.8837 -4.8256 -1.1597
H 0.9224 -3.8792 0.3279
H -2.1114 -1.7896 -1.8364
H -1.1879 3.9450 4.2068
C 1.1580 -3.8582 -0.7363
O -1.5535 1.7543 0.8167
Si 0.2413 -2.4836 -1.6020
H 1.8553 -0.5402 -0.7973
O 0.5261 1.0826 0.1830
H 0.3543 3.1281 3.9680
C -0.3781 1.9509 0.7334
H 0.1885 -1.6360 -3.9281
H 1.3150 2.8981 1.6020
C -0.6180 3.3266 3.5154
H -1.9641 -3.5525 -1.8242
C 0.8109 -0.8586 -0.8346

Harmonic vibrations (cm^-1): 10, 29, 43, 62, 82, 120, 136, 147, 158, 162, 168, 176, 198, 205, 221, 275, 291, 330, 377, 385, 495, 577, 626, 658, 682, 706, 711, 738, 764, 787, 816, 850, 867, 874, 890, 894, 924, 953, 969, 1072, 1107, 1116, 1173, 1257, 1291, 1293, 1299, 1305, 1311, 1380, 1402, 1420, 1454, 1457, 1460, 1467, 1467, 1470, 1477, 1492, 1508, 1517, 1622, 1836, 3030, 3030, 3036, 3037, 3046, 3055, 3060, 3089, 3099, 3111, 3113, 3116, 3118, 3118, 3120, 3127, 3129
Zero-point energy: 631 kJ/mol
Entropy at 298.15 K (vibrations below 60 cm^-1 counted as 60): 551.9 J/(mol K)
Rotational constants (GHz): 2.023, 0.269, 0.266

CCCC(=O)O/N=C/c1ccc(F)cc1, C11H12FNO2

27
CCCC(=O)O/N=C/c1ccc(F)cc1 C11H12FNO2
C 1.7121 4.2142 0.5057
O 0.4460 0.9464 -0.6138
H -3.2354 -3.6827 1.6120
C -2.4718 -4.6259 -0.1474
H 2.3115 2.9162 2.1293
H 3.0412 4.5164 2.1885
H 2.1339 5.0398 -0.0684
C -1.6680 -4.5548 -1.2682
H -1.6070 -5.3963 -1.9412
H 0.8325 4.5966 1.0224
C 0.4599 2.0529 0.1984
C -0.2974 -1.0895 -0.8953
H 2.1376 2.6623 -0.9528
H 3.6216 3.3330 1.0201
C -2.5922 -3.5763 0.7516
O -0.1090 2.1350 1.2442
C -0.9591 -3.3807 -1.4939
C -1.8803 -2.4129 0.5151
C 1.2795 3.1282 -0.4670
H 0.3251 -1.0568 -1.7863
F -3.1636 -5.7508 0.0820
H 0.6577 3.5404 -1.2647
H -0.3251 -3.3002 -2.3666
H -1.9536 -1.5772 1.1955
C -1.0573 -2.3056 -0.6120
N -0.3697 -0.0868 -0.1076
C 2.7309 3.7152 1.5202

Harmonic vibrations (cm^-1): 15, 29, 44, 57, 90, 122, 160, 165, 213, 241, 255, 289, 357, 399, 403, 428, 454, 480, 531, 577, 602, 644, 674, 729, 788, 816, 832, 856, 870, 887, 907, 954, 965, 970, 981, 993, 1033, 1073, 1107, 1114, 1117, 1171, 1177, 1237, 1257, 1272, 1306, 1322, 1330, 1374, 1380, 1403, 1421, 1444, 1467, 1492, 1508, 1518, 1554, 1632, 1658, 1674, 1842, 3039, 3047, 3056, 3090, 3100, 3117, 3122, 3128, 3186, 3207, 3221, 3221
Zero-point energy: 557 kJ/mol
Entropy at 298.15 K (vibrations below 60 cm^-1 counted as 60): 509.1 J/(mol K)
Rotational constants (GHz): 2.481, 0.177, 0.170